Conformers (computed, isolated molecules, atoms numbered as in the SMILES, hydrogens last, ±0.004 eV)

**CC(=O)Nc1nccc(C(N)=O)n1**

{"conformer": "1", "shape": "C1-C2-N4-C5 0°; C2-N4-C5-N6 0°; C8-C9-C10-N11 179°; C9-C10-N11-H20 1°", "relative_energy_ev": 0.000}
{"conformer": "2", "shape": "C1-C2-N4-C5 1°; C2-N4-C5-N6 180°; C8-C9-C10-N11 -180°; C9-C10-N11-H20 0°", "relative_energy_ev": 0.008}
{"conformer": "3", "shape": "C1-C2-N4-C5 -180°; C2-N4-C5-N6 -179°; C8-C9-C10-N11 -180°; C9-C10-N11-H20 -179°", "relative_energy_ev": 0.040}
{"conformer": "4", "shape": "C1-C2-N4-C5 178°; C2-N4-C5-N6 -12°; C8-C9-C10-N11 178°; C9-C10-N11-H20 -1°", "relative_energy_ev": 0.181}

**CC(=O)Oc1ccnc(C)n1**

{"conformer": "1", "shape": "C1-C2-O4-C5 -178°; C2-O4-C5-C6 43°", "relative_energy_ev": 0.000}
{"conformer": "2", "shape": "C1-C2-O4-C5 -35°; C2-O4-C5-C6 153°", "relative_energy_ev": 0.102}

**CC(=O)Oc1ccnc([C@H]2CO2)n1**

{"conformer": "1", "shape": "C1-C2-O4-C5 178°; C2-O4-C5-C6 -46°; N8-C9-C10-C11 154°", "relative_energy_ev": 0.000}
{"conformer": "2", "shape": "C1-C2-O4-C5 -178°; C2-O4-C5-C6 47°; N8-C9-C10-C11 -26°", "relative_energy_ev": 0.011}
{"conformer": "3", "shape": "C1-C2-O4-C5 -39°; C2-O4-C5-C6 155°; N8-C9-C10-C11 149°", "relative_energy_ev": 0.062}
{"conformer": "4", "shape": "C1-C2-O4-C5 33°; C2-O4-C5-C6 -151°; N8-C9-C10-C11 -21°", "relative_energy_ev": 0.118}
{"conformer": "5", "shape": "C1-C2-O4-C5 -33°; C2-O4-C5-C6 151°; N8-C9-C10-C11 -25°", "relative_energy_ev": 0.131}

**CC(=O)Oc1ccnc(C=O)n1**

{"conformer": "1", "shape": "C1-C2-O4-C5 -179°; C2-O4-C5-C6 46°; N8-C9-C10-O11 178°", "relative_energy_ev": 0.000}
{"conformer": "2", "shape": "C1-C2-O4-C5 -38°; C2-O4-C5-C6 162°; N8-C9-C10-O11 -174°", "relative_energy_ev": 0.079}
{"conformer": "3", "shape": "C1-C2-O4-C5 -37°; C2-O4-C5-C6 155°; N8-C9-C10-O11 -4°", "relative_energy_ev": 0.148}

**CC(=O)Oc1ccnc(CC(=O)O)n1**

{"conformer": "1", "shape": "C1-C2-O4-C5 178°; C2-O4-C5-C6 -41°; N8-C9-C10-C11 -40°; C9-C10-C11-O12 -148°; C10-C11-O13-H22 -8°; hydrogen bond O13-H···N8 1.80 Å", "relative_energy_ev": 0.000}
{"conformer": "2", "shape": "C1-C2-O4-C5 -176°; C2-O4-C5-C6 43°; N8-C9-C10-C11 -40°; C9-C10-C11-O12 -149°; C10-C11-O13-H22 -7°; hydrogen bond O13-H···N8 1.80 Å", "relative_energy_ev": 0.004}
{"conformer": "3", "shape": "C1-C2-O4-C5 179°; C2-O4-C5-C6 -46°; N8-C9-C10-C11 -91°; C9-C10-C11-O12 0°; C10-C11-O13-H22 -180°", "relative_energy_ev": 0.013}
{"conformer": "4", "shape": "C1-C2-O4-C5 -178°; C2-O4-C5-C6 42°; N8-C9-C10-C11 -136°; C9-C10-C11-O12 146°; C10-C11-O13-H22 7°; hydrogen bond O13-H···N14 1.83 Å", "relative_energy_ev": 0.020}
{"conformer": "5", "shape": "C1-C2-O4-C5 177°; C2-O4-C5-C6 -43°; N8-C9-C10-C11 92°; C9-C10-C11-O12 -1°; C10-C11-O13-H22 180°", "relative_energy_ev": 0.022}

**CC(=O)Oc1ccnc(CCO)n1**

{"conformer": "1", "shape": "C1-C2-O4-C5 177°; C2-O4-C5-C6 -42°; N8-C9-C10-C11 21°; C9-C10-C11-O12 -68°; C10-C11-O12-H23 62°; hydrogen bond O12-H···N8 2.08 Å", "relative_energy_ev": 0.000}
{"conformer": "2", "shape": "C1-C2-O4-C5 169°; C2-O4-C5-C6 132°; N8-C9-C10-C11 -172°; C9-C10-C11-O12 63°; C10-C11-O12-H23 -71°; hydrogen bond O12-H···N13 2.25 Å", "relative_energy_ev": 0.001}
{"conformer": "3", "shape": "C1-C2-O4-C5 179°; C2-O4-C5-C6 -43°; N8-C9-C10-C11 -21°; C9-C10-C11-O12 68°; C10-C11-O12-H23 -61°; hydrogen bond O12-H···N8 2.09 Å", "relative_energy_ev": 0.002}
{"conformer": "4", "shape": "C1-C2-O4-C5 178°; C2-O4-C5-C6 -42°; N8-C9-C10-C11 159°; C9-C10-C11-O12 69°; C10-C11-O12-H23 -62°; hydrogen bond O12-H···N13 2.10 Å", "relative_energy_ev": 0.007}
{"conformer": "5", "shape": "C1-C2-O4-C5 179°; C2-O4-C5-C6 -39°; N8-C9-C10-C11 -154°; C9-C10-C11-O12 -69°; C10-C11-O12-H23 60°; hydrogen bond O12-H···N13 2.08 Å", "relative_energy_ev": 0.009}